# Reaction energies, computed (gas phase, 298.15 K, ±0.6 kcal/mol)

reaction,type,ΔH (kcal/mol),Gibbs energy of reaction (kcal/mol),log10 K
NC(S)C(=O)NCC(=O)O + O (water) = NC(S)C(=O)O + NCC(=O)O (glycine),hydrolysis of the C(=O)-N bond,7.5,5.6,-4.1
NC(S)C(=O)NCC(=O)O + ClCl (chlorine) = NC(S)C(=O)NC(Cl)C(=O)O + Cl (hydrogen chloride),chlorination of a saturated carbon,-26.3,-25.6,18.8
NC(S)C(=O)NCC(=O)O = CNC(=O)C(N)S + O=C=O (carbon dioxide),loss of carbon dioxide,-6.3,-17.5,12.8
NC(S)C(=O)NCC(=O)O + CN (methylamine) = CNC(=O)CNC(=O)C(N)S + O (water),condensation of the acid with methylamine,-8.5,-7.2,5.3
NC(S)C(=O)NCC(=O)O + C (methane) = CC(N)S + O=CNCC(=O)O,exchange of groups with methane,8.0,5.4,-4.0
NC(S)C(=O)NCC(=O)O + ClCl (chlorine) = NC(S)(Cl)C(=O)NCC(=O)O + Cl (hydrogen chloride),chlorination of a saturated carbon,-27.3,-26.4,19.3
NC(S)C(=O)NCC(=O)O + C (methane) = CC(=O)O (acetic acid) + CNC(=O)C(N)S,exchange of groups with methane,2.8,-0.4,0.3
NC(S)C(=O)NCC(=O)O + CO (methanol) = COC(=O)CNC(=O)C(N)S + O (water),esterification with methanol,-5.2,-3.9,2.9
NC(S)C(=O)NCC(F)(F)F + C (methane) = CC(F)(F)F + CNC(=O)C(N)S,exchange of groups with methane,0.6,-1.8,1.3
NC(S)C(=O)NCC(F)(F)F + C (methane) = CC(N)S + O=CNCC(F)(F)F,exchange of groups with methane,8.6,5.9,-4.3
NC(S)C(=O)NCC(F)(F)F + O (water) = NC(S)C(=O)O + NCC(F)(F)F,hydrolysis of the C(=O)-N bond,5.8,4.1,-3.0
NC(S)C(=O)NCC(F)(F)F + ClCl (chlorine) = NC(S)C(=O)NC(Cl)C(F)(F)F + Cl (hydrogen chloride),chlorination of a saturated carbon,-25.8,-25.0,18.3
NC(S)C(=O)NCC(F)(F)F + ClCl (chlorine) = NC(S)(Cl)C(=O)NCC(F)(F)F + Cl (hydrogen chloride),chlorination of a saturated carbon,-29.9,-28.8,21.1
NC(S)C(=O)NCC=O + ClCl (chlorine) = NC(S)C(=O)NC(Cl)C=O + Cl (hydrogen chloride),chlorination of a saturated carbon,-28.1,-27.5,20.2
NC(S)C(=O)NCC=O + OO (hydrogen peroxide) = NC(S)C(=O)NCC(=O)O + O (water),oxidation of the C(=O)-H group with hydrogen peroxide,-87.9,-86.6,63.5
NC(S)C(=O)NCC=O + CO (methanol) = COC(O)CNC(=O)C(N)S,addition of methanol to the carbonyl group,-13.0,0.7,-0.5
NC(S)C(=O)NCC=O + C#N (hydrogen cyanide) = N#CC(O)CNC(=O)C(N)S,addition of hydrogen cyanide to the carbonyl group,-15.9,-3.9,2.8
NC(S)C(=O)NCC=O + [H][H] (hydrogen) = NC(S)C(=O)NCCO,hydrogenation of the C=O bond,-18.8,-9.5,7.0
NC(S)C(=O)NCC=O + O (water) = NC(S)C(=O)NCC(O)O,hydration of the carbonyl group,-9.6,2.5,-1.8
NC(S)C(=O)NCC=O + O (water) = NC(S)C(=O)O + NCC=O,hydrolysis of the C(=O)-N bond,8.2,6.3,-4.6
NC(S)C(=O)NCC=O + ClCl (chlorine) = NC(S)(Cl)C(=O)NCC=O + Cl (hydrogen chloride),chlorination of a saturated carbon,-30.2,-29.2,21.4
NC(S)C(=O)NCCl + C (methane) = CC(=O)NCCl + NCS,exchange of groups with methane,6.2,3.7,-2.7
NC(S)C(=O)NCCl + ClCl (chlorine) = NC(S)C(=O)NC(Cl)Cl + Cl (hydrogen chloride),chlorination of a saturated carbon,-25.6,-25.0,18.3
NC(S)C(=O)NCCl + O (water) = NC(S)C(=O)NCO + Cl (hydrogen chloride),exchange of chlorine for hydroxyl,1.0,1.8,-1.3
NC(S)C(=O)NCCl + C (methane) = CC(N)S + O=CNCCl,exchange of groups with methane,9.5,6.9,-5.1
NC(S)C(=O)NCCl + ClCl (chlorine) = NC(S)(Cl)C(=O)NCCl + Cl (hydrogen chloride),chlorination of a saturated carbon,-29.6,-28.6,20.9
NC(S)C(=O)NCCl + O (water) = NC(S)C(=O)O + NCCl,hydrolysis of the C(=O)-N bond,3.8,2.4,-1.8
NC(S)C(=O)NCF + O (water) = NC(S)C(=O)O + NCF,hydrolysis of the C(=O)-N bond,3.0,1.7,-1.3
NC(S)C(=O)NCF + C (methane) = CC(N)S + O=CNCF,exchange of groups with methane,8.4,6.0,-4.4
NC(S)C(=O)NCF + C (methane) = CC(=O)NCF + NCS,exchange of groups with methane,4.8,1.6,-1.2
NC(S)C(=O)NCF + ClCl (chlorine) = NC(S)(Cl)C(=O)NCF + Cl (hydrogen chloride),chlorination of a saturated carbon,-29.6,-28.7,21.0
NC(S)C(=O)NCF + ClCl (chlorine) = NC(S)C(=O)NC(F)Cl + Cl (hydrogen chloride),chlorination of a saturated carbon,-29.1,-28.5,20.9
NC(S)C(=O)NC[N+](=O)[O-] + C (methane) = CC(N)S + O=CNC[N+](=O)[O-],exchange of groups with methane,9.0,6.3,-4.6
NC(S)C(=O)NC[N+](=O)[O-] + 3 [H][H] (hydrogen) = NCNC(=O)C(N)S + 2 O (water),reduction of the nitro group with hydrogen,-106.8,-103.4,75.8
NC(S)C(=O)NC[N+](=O)[O-] + O (water) = NC(S)C(=O)O + NC[N+](=O)[O-],hydrolysis of the C(=O)-N bond,5.9,4.1,-3.0
NC(S)C(=O)NC[N+](=O)[O-] + ClCl (chlorine) = NC(S)C(=O)NC(Cl)[N+](=O)[O-] + Cl (hydrogen chloride),chlorination of a saturated carbon,-23.2,-22.6,16.6
NC(S)C(=O)NC[N+](=O)[O-] + ClCl (chlorine) = NC(S)(Cl)C(=O)NC[N+](=O)[O-] + Cl (hydrogen chloride),chlorination of a saturated carbon,-26.8,-26.0,19.0
NC(S)C(=O)NC[N+](=O)[O-] + C (methane) = CC(=O)NC[N+](=O)[O-] + NCS,exchange of groups with methane,4.7,1.3,-1.0
NC(S)C(=O)NCc1cccs1 + C (methane) = CNC(=O)C(N)S + Cc1cccs1 (2-methylthiophene),exchange of groups with methane,3.6,-0.3,0.2
NC(S)C(=O)NCc1cccs1 + O[N+](=O)[O-] (nitric acid) = NC(S)C(=O)NCc1cc([N+](=O)[O-])cs1 + O (water),nitration of the aromatic ring with nitric acid,-29.6,-27.9,20.4
NC(S)C(=O)NCc1cccs1 + C (methane) = CC(N)S + O=CNCc1cccs1,exchange of groups with methane,8.7,5.6,-4.1
NC(S)C(=O)NCc1cccs1 + ClCl (chlorine) = NC(S)C(=O)NC(Cl)c1cccs1 + Cl (hydrogen chloride),chlorination of a saturated carbon,-27.7,-27.4,20.1
NC(S)C(=O)NCc1cccs1 + ClCl (chlorine) = NC(S)C(=O)NCc1sccc1Cl + Cl (hydrogen chloride),chlorination of the aromatic ring,-28.8,-28.0,20.5
NC(S)C(=O)NCc1cccs1 + O[N+](=O)[O-] (nitric acid) = NC(S)C(=O)NCc1sccc1[N+](=O)[O-] + O (water),nitration of the aromatic ring with nitric acid,-30.4,-28.4,20.8
NC(S)C(=O)NCc1cccs1 + ClCl (chlorine) = NC(S)(Cl)C(=O)NCc1cccs1 + Cl (hydrogen chloride),chlorination of a saturated carbon,-30.3,-29.2,21.4
NC(S)C(=O)NCc1cccs1 + ClCl (chlorine) = NC(S)C(=O)NCc1ccc(Cl)s1 + Cl (hydrogen chloride),chlorination of the aromatic ring,-25.3,-24.8,18.2
NCC(=O)NCB(O)O + C (methane) = CC(=O)NCB(O)O + CN (methylamine),exchange of groups with methane,6.6,3.9,-2.9
NCC(=O)NCB(O)O + O (water) = NCB(O)O + NCC(=O)O (glycine),hydrolysis of the C(=O)-N bond,10.2,7.9,-5.8
NCC(=O)NCB(O)O + C (methane) = CCN (ethylamine) + O=CNCB(O)O,exchange of groups with methane,11.2,8.8,-6.5
NCC(=O)NCB(O)O + ClCl (chlorine) = NC(Cl)C(=O)NCB(O)O + Cl (hydrogen chloride),chlorination of a saturated carbon,-30.3,-29.7,21.8
NCC(=O)NCB(O)O + ClCl (chlorine) = NCC(=O)NC(Cl)B(O)O + Cl (hydrogen chloride),chlorination of a saturated carbon,-26.1,-25.5,18.7
NCC(=O)NCBr + ClCl (chlorine) = NCC(=O)NC(Cl)Br + Cl (hydrogen chloride),chlorination of a saturated carbon,-25.3,-24.6,18.0
NCC(=O)NCBr + O (water) = NCBr + NCC(=O)O (glycine),hydrolysis of the C(=O)-N bond,3.5,1.9,-1.4
NCC(=O)NCBr + ClCl (chlorine) = NC(Cl)C(=O)NCBr + Cl (hydrogen chloride),chlorination of a saturated carbon,-29.8,-29.1,21.4
NCC(=O)NCBr + N (ammonia) = NCNC(=O)CN + Br (hydrogen bromide),exchange of bromine for amino,2.0,2.7,-2.0
NCC(=O)NCBr + C (methane) = CC(=O)NCBr + CN (methylamine),exchange of groups with methane,6.6,3.9,-2.8
NCC(=O)NCBr + C (methane) = CCN (ethylamine) + O=CNCBr,exchange of groups with methane,12.4,10.2,-7.5
NCC(=O)NCBr + Cl (hydrogen chloride) = NCC(=O)NCCl + Br (hydrogen bromide),exchange of bromine for chlorine,2.2,2.1,-1.5
NCC(=O)NCC1CC1 + C (methane) = CC1CC1 (methylcyclopropane) + CNC(=O)CN,exchange of groups with methane,5.0,2.3,-1.7
NCC(=O)NCC1CC1 + O (water) = NCC(=O)O (glycine) + NCC1CC1 (aminomethylcyclopropane),hydrolysis of the C(=O)-N bond,7.9,6.1,-4.4
NCC(=O)NCC1CC1 + [H][H] (hydrogen) = CC(C)CNC(=O)CN,opening of the three-membered ring with hydrogen,-38.1,-30.2,22.2
NCC(=O)NCC1CC1 + C (methane) = CCN (ethylamine) + O=CNCC1CC1,exchange of groups with methane,10.5,8.3,-6.1
NCC(=O)NCC1CC1 + [H][H] (hydrogen) = CCCCNC(=O)CN,opening of the three-membered ring with hydrogen,-36.0,-28.2,20.7
NCC(=O)NCC1CC1 + ClCl (chlorine) = NCC(=O)NC(Cl)C1CC1 + Cl (hydrogen chloride),chlorination of a saturated carbon,-31.7,-31.1,22.8
NCC(=O)NCC1CC1 + ClCl (chlorine) = NCC(=O)NCC1(Cl)CC1 + Cl (hydrogen chloride),chlorination of a saturated carbon,-31.4,-30.4,22.3
NCC(=O)NCC1CCC1 + C (methane) = CC1CCC1 (methylcyclobutane) + CNC(=O)CN,exchange of groups with methane,4.9,2.1,-1.5
NCC(=O)NCC1CCC1 + [H][H] (hydrogen) = CCC(C)CNC(=O)CN,opening of the four-membered ring with hydrogen,-35.1,-27.5,20.1
NCC(=O)NCC1CCC1 + ClCl (chlorine) = NCC(=O)NCC1CC(Cl)C1 + Cl (hydrogen chloride),chlorination of a saturated carbon,-32.4,-31.8,23.3
NCC(=O)NCC1CCC1 + C (methane) = CC(=O)NCC1CCC1 + CN (methylamine),exchange of groups with methane,6.3,3.4,-2.5
NCC(=O)NCC1CCC1 + O (water) = NCC(=O)O (glycine) + NCC1CCC1 (aminomethylcyclobutane),hydrolysis of the C(=O)-N bond,8.0,6.2,-4.5
NCC(=O)NCC1CCC1 + ClCl (chlorine) = NC(Cl)C(=O)NCC1CCC1 + Cl (hydrogen chloride),chlorination of a saturated carbon,-31.2,-30.3,22.2
NCC(=O)NCC1CCC1 + [H][H] (hydrogen) = CCCCCNC(=O)CN,opening of the four-membered ring with hydrogen,-33.8,-26.8,19.7
NCC(=O)NCCCO = C=CCNC(=O)CN + O (water),loss of water,14.0,1.3,-1.0
NCC(=O)NCCCO = NCC(=O)NCCC=O + [H][H] (hydrogen),loss of hydrogen from the alcohol,20.0,10.1,-7.4
NCC(=O)NCCCO + C (methane) = CCN (ethylamine) + O=CNCCCO,exchange of groups with methane,14.5,11.2,-8.2
NCC(=O)NCCCO + ClCl (chlorine) = NC(Cl)C(=O)NCCCO + Cl (hydrogen chloride),chlorination of a saturated carbon,-25.9,-25.6,18.7
NCC(=O)NCCCO + C (methane) = CCNC(=O)CN + CCO (ethanol),exchange of groups with methane,7.5,3.8,-2.8
NCC(=O)NCCCO + ClCl (chlorine) = NCC(=O)NCC(Cl)CO + Cl (hydrogen chloride),chlorination of a saturated carbon,-29.9,-29.3,21.5
NCC(=O)NCCCO + O (water) = NCC(=O)O (glycine) + NCCCO,hydrolysis of the C(=O)-N bond,10.0,7.5,-5.5